## Computed conformers (gas phase, atoms numbered as in the SMILES, hydrogens last, ±0.004 eV)

### C=C(/C=C\C(C)=O)[C@H]1CO1

conformer	shape	energy above the lowest (eV)
1	C1-C2-C3-C4 174°; C3-C4-C5-C6 -147°; C1-C2-C8-C9 -83°	0.000
2	C1-C2-C3-C4 172°; C3-C4-C5-C6 131°; C1-C2-C8-C9 55°	0.013
3	C1-C2-C3-C4 -53°; C3-C4-C5-C6 -29°; C1-C2-C8-C9 -72°	0.070
4	C1-C2-C3-C4 75°; C3-C4-C5-C6 -153°; C1-C2-C8-C9 -71°	0.071
5	C1-C2-C3-C4 -55°; C3-C4-C5-C6 -33°; C1-C2-C8-C9 39°	0.112

### C=C(/C=C/C(C)=O)COC

conformer	shape	energy above the lowest (eV)
1	C1-C2-C3-C4 -180°; C3-C4-C5-C6 0°; C1-C2-C8-O9 -1°; C2-C8-O9-C10 180°	0.000
2	C1-C2-C3-C4 180°; C3-C4-C5-C6 1°; C1-C2-C8-O9 -121°; C2-C8-O9-C10 66°	0.022
3	C1-C2-C3-C4 180°; C3-C4-C5-C6 179°; C1-C2-C8-O9 0°; C2-C8-O9-C10 180°	0.023
4	C1-C2-C3-C4 179°; C3-C4-C5-C6 -2°; C1-C2-C8-O9 116°; C2-C8-O9-C10 177°	0.036
5	C1-C2-C3-C4 -178°; C3-C4-C5-C6 -2°; C1-C2-C8-O9 -8°; C2-C8-O9-C10 -84°	0.037